**Heats of reaction, computed (gas phase, 298.15 K, from a machine-learned potential, ±0.03 eV)**

reaction: type | ΔH (eV) | Gibbs energy of reaction (eV)
CC(=O)NCCC(O)C(C)C -> CC(=O)NCC=CC(C)C + O: reverse of the addition of water to the C=C bond | 0.531 | -0.023
CC(=O)NCC(O)CC(C)C -> CC(=O)NCC=CC(C)C + O: reverse of the addition of water to the C=C bond | 0.521 | 0.000
CC(=O)NC(Cl)C=CC(C)C + Cl -> CC(=O)NCC=CC(C)C + ClCl: reverse of the chlorination of a saturated carbon | 1.342 | 1.310
CC(=O)NCCC(Br)C(C)C -> CC(=O)NCC=CC(C)C + Br: reverse of the addition of hydrogen bromide to the C=C bond | 0.833 | 0.328
O=C(CCl)NCC=CC(F)(F)F + Cl -> CC(=O)NCC=CC(F)(F)F + ClCl: reverse of the chlorination of a saturated carbon | 1.144 | 1.087
CC(=O)NCCC(Br)C(F)(F)F -> CC(=O)NCC=CC(F)(F)F + Br: reverse of the addition of hydrogen bromide to the C=C bond | 0.680 | 0.182
CC(=O)NCCC(Cl)C(F)(F)F -> CC(=O)NCC=CC(F)(F)F + Cl: reverse of the addition of hydrogen chloride to the C=C bond | 0.635 | 0.146
CC(=O)O + NCC=CC(F)(F)F -> CC(=O)NCC=CC(F)(F)F + O: reverse of the hydrolysis of the C(=O)-N bond | -0.203 | -0.143
CC(=O)NCC(Br)CC(N)=O -> CC(=O)NCC=CC(N)=O + Br: reverse of the addition of hydrogen bromide to the C=C bond | 0.813 | 0.354
CC(=O)NCC(O)CC(N)=O -> CC(=O)NCC=CC(N)=O + O: reverse of the addition of water to the C=C bond | 0.693 | 0.169
CC(=O)NCCC(Cl)C(N)=O -> CC(=O)NCC=CC(N)=O + Cl: reverse of the addition of hydrogen chloride to the C=C bond | 0.611 | 0.134
CC(=O)NCC=CC(=O)O + N -> CC(=O)NCC=CC(N)=O + O: reverse of the hydrolysis of the C(=O)-N bond | -0.090 | -0.074
CC(=O)NCCC(Cl)C1CC1 -> CC(=O)NCC=CC1CC1 + Cl: reverse of the addition of hydrogen chloride to the C=C bond | 0.704 | 0.227
CC(=O)NCCCC1CC1 -> CC(=O)NCC=CC1CC1 + [H][H]: reverse of the hydrogenation of the C=C bond | 1.265 | 0.866
CC(=O)NCC(Br)C(Br)C1CC1 -> CC(=O)NCC=CC1CC1 + BrBr: reverse of the addition of bromine to the C=C bond | 1.376 | 0.846
CC(=O)O + NCC=CC1CC1 -> CC(=O)NCC=CC1CC1 + O: reverse of the hydrolysis of the C(=O)-N bond | -0.248 | -0.190
CC(=O)NCC=CC(O)O -> CC(=O)NCC=CC=O + O: reverse of the hydration of the carbonyl group | 0.129 | -0.366
CC(=O)NCCCC=O -> CC(=O)NCC=CC=O + [H][H]: reverse of the hydrogenation of the C=C bond | 1.235 | 0.817
CC(=O)NCC1CC=CCC1C=O -> CC(=O)NCC=CC=O + C=CC=C: reverse of the Diels-Alder reaction with 1,3-butadiene | 1.665 | 0.993
CC(=O)NCC(Br)C(Br)C=O -> CC(=O)NCC=CC=O + BrBr: reverse of the addition of bromine to the C=C bond | 1.067 | 0.557
CC(=O)NCC=CCc1ccccc1[N+](=O)[O-] + O -> CC(=O)NCC=CCc1ccccc1 + O[N+](=O)[O-]: reverse of the nitration of the aromatic ring with nitric acid | 1.326 | 1.219
CC(=O)NCC1CC=CCC1Cc1ccccc1 -> CC(=O)NCC=CCc1ccccc1 + C=CC=C: reverse of the Diels-Alder reaction with 1,3-butadiene | 1.774 | 1.087
CC(=O)NCCC(Cl)Cc1ccccc1 -> CC(=O)NCC=CCc1ccccc1 + Cl: reverse of the addition of hydrogen chloride to the C=C bond | 0.774 | 0.267
CC(=O)NCCC(O)Cc1ccccc1 -> CC(=O)NCC=CCc1ccccc1 + O: reverse of the addition of water to the C=C bond | 0.672 | 0.115
O=C(CCl)NCC=CCl + Cl -> CC(=O)NCC=CCl + ClCl: reverse of the chlorination of a saturated carbon | 1.164 | 1.114
CC(=O)NCCC(Cl)Cl -> CC(=O)NCC=CCl + Cl: reverse of the addition of hydrogen chloride to the C=C bond | 0.612 | 0.132
CC(=O)NCC(O)CCl -> CC(=O)NCC=CCl + O: reverse of the addition of water to the C=C bond | 0.690 | 0.151
C=CCl + CCNC(C)=O -> CC(=O)NCC=CCl + C: reverse of the exchange of groups with methane | -0.188 | -0.097
CC(=O)NCCC(O)Br -> CC(=O)NCC=CO + Br: reverse of the addition of hydrogen bromide to the C=C bond | 0.702 | 0.207
CC(=O)NCC(Cl)CO -> CC(=O)NCC=CO + Cl: reverse of the addition of hydrogen chloride to the C=C bond | 0.422 | -0.046
CC(=O)NCC(Br)CO -> CC(=O)NCC=CO + Br: reverse of the addition of hydrogen bromide to the C=C bond | 0.509 | 0.040
CC(=O)NCC(O)CO -> CC(=O)NCC=CO + O: reverse of the addition of water to the C=C bond | 0.334 | -0.170
CC(=O)NCC(O)CP(C)(C)=O -> CC(=O)NCC=CP(C)(C)=O + O: reverse of the addition of water to the C=C bond | 0.773 | 0.245
CC(=O)NCC(Br)C(Br)P(C)(C)=O -> CC(=O)NCC=CP(C)(C)=O + BrBr: reverse of the addition of bromine to the C=C bond | 1.148 | 0.632
CC(=O)O + CP(C)(=O)C=CCN -> CC(=O)NCC=CP(C)(C)=O + O: reverse of the hydrolysis of the C(=O)-N bond | -0.304 | -0.190
CC(=O)NCCC(Br)P(C)(C)=O -> CC(=O)NCC=CP(C)(C)=O + Br: reverse of the addition of hydrogen bromide to the C=C bond | 0.756 | 0.270
CC(=O)NCC(Br)C(Br)S(C)(=O)=O -> CC(=O)NCC=CS(C)(=O)=O + BrBr: reverse of the addition of bromine to the C=C bond | 1.088 | 0.538
CC(=O)NCCC(Br)S(C)(=O)=O -> CC(=O)NCC=CS(C)(=O)=O + Br: reverse of the addition of hydrogen bromide to the C=C bond | 0.698 | 0.178
CS(=O)(=O)C=CCNC(=O)CCl + Cl -> CC(=O)NCC=CS(C)(=O)=O + ClCl: reverse of the chlorination of a saturated carbon | 1.154 | 1.086
CC + CS(=O)(=O)C=CCNC=O -> CC(=O)NCC=CS(C)(=O)=O + C: reverse of the exchange of groups with methane | -0.394 | -0.385
CC(=O)NCCC(Br)[N+](=O)[O-] -> CC(=O)NCC=C[N+](=O)[O-] + Br: reverse of the addition of hydrogen bromide to the C=C bond | 0.630 | 0.126
CC(=O)O + NCC=C[N+](=O)[O-] -> CC(=O)NCC=C[N+](=O)[O-] + O: reverse of the hydrolysis of the C(=O)-N bond | -0.188 | -0.139
CC(=O)NC(Cl)C=C[N+](=O)[O-] + Cl -> CC(=O)NCC=C[N+](=O)[O-] + ClCl: reverse of the chlorination of a saturated carbon | 1.232 | 1.203
CC(=O)NCC1CC=CCC1[N+](=O)[O-] -> CC(=O)NCC=C[N+](=O)[O-] + C=CC=C: reverse of the Diels-Alder reaction with 1,3-butadiene | 1.992 | 1.324
CC + O=COC=CCBr -> CC(=O)OC=CCBr + C: reverse of the exchange of groups with methane | -0.461 | -0.445
CC(=O)OC(Br)CCBr -> CC(=O)OC=CCBr + Br: reverse of the addition of hydrogen bromide to the C=C bond | 0.742 | 0.257
CBr + CC=COC(C)=O -> CC(=O)OC=CCBr + C: reverse of the exchange of groups with methane | -0.139 | -0.061
CC(=O)OCCCBr -> CC(=O)OC=CCBr + [H][H]: reverse of the hydrogenation of the C=C bond | 1.285 | 0.899